Computed conformers (isolated molecules, atoms numbered as in the SMILES, hydrogens last, ±0.1 kcal/mol)

CCOC(=O)N(C(=O)Nc1ccc(C(=O)O)cc1)c1cncnc1

conformer: shape | ΔE (kcal/mol)
1: C1-C2-O3-C4 179°; C2-O3-C4-O5 0°; O3-C4-N6-C7 178°; C4-N6-C7-O8 -178°; N6-C7-N9-C10 -180°; hydrogen bond N9-H···O5 1.79 Å | 0.00
2: C1-C2-O3-C4 -83°; C2-O3-C4-O5 -2°; O3-C4-N6-C7 179°; C4-N6-C7-O8 180°; N6-C7-N9-C10 -179°; hydrogen bond N9-H···O5 1.80 Å | 0.14
3: C1-C2-O3-C4 81°; C2-O3-C4-O5 3°; O3-C4-N6-C7 -177°; C4-N6-C7-O8 178°; N6-C7-N9-C10 180°; hydrogen bond N9-H···O5 1.79 Å | 0.16
4: C1-C2-O3-C4 83°; C2-O3-C4-O5 3°; O3-C4-N6-C7 -177°; C4-N6-C7-O8 179°; N6-C7-N9-C10 180°; hydrogen bond N9-H···O5 1.79 Å | 0.29
5: C1-C2-O3-C4 -84°; C2-O3-C4-O5 3°; O3-C4-N6-C7 22°; C4-N6-C7-O8 41°; N6-C7-N9-C10 -171° | 8.38

N#Cc1nc(C(=O)O)cs1

1: N4-C5-C6-O7 -180°; C5-C6-O8-H11 0°; hydrogen bond O8-H···N4 2.12 Å | 0.00
2: N4-C5-C6-O7 -179°; C5-C6-O8-H11 -180° | 0.76
3: N4-C5-C6-O7 0°; C5-C6-O8-H11 -180° | 1.54

COC[C@H]1C=C1C1CC1

1: C1-O2-C3-C4 -177°; O2-C3-C4-C5 -143°; C5-C6-C7-C8 147° | 0.00
2: C1-O2-C3-C4 -69°; O2-C3-C4-C5 -136°; C5-C6-C7-C8 145° | 1.14
3: C1-O2-C3-C4 178°; O2-C3-C4-C5 83°; C5-C6-C7-C8 145° | 1.39
4: C1-O2-C3-C4 67°; O2-C3-C4-C5 -156°; C5-C6-C7-C8 1° | 2.83

Nc1ccc([C@H]2CC[C@@H](CC(=O)O)C2=O)cc1

1: H18-N1-C2-C3 157°; C4-C5-C6-C7 177°; C8-C9-C10-C11 -73°; C9-C10-C11-O12 -10°; C10-C11-O13-H30 178° | 0.00
2: H18-N1-C2-C3 157°; C4-C5-C6-C7 174°; C8-C9-C10-C11 -71°; C9-C10-C11-O12 -8°; C10-C11-O13-H30 179° | 0.01
3: H18-N1-C2-C3 -27°; C4-C5-C6-C7 117°; C8-C9-C10-C11 59°; C9-C10-C11-O12 7°; C10-C11-O13-H30 -178° | 0.05
4: H18-N1-C2-C3 -155°; C4-C5-C6-C7 -107°; C8-C9-C10-C11 -73°; C9-C10-C11-O12 -10°; C10-C11-O13-H30 178° | 0.70
5: H18-N1-C2-C3 26°; C4-C5-C6-C7 -4°; C8-C9-C10-C11 53°; C9-C10-C11-O12 -93°; C10-C11-O13-H30 -171° | 0.94

C=C[C@H](O/C=C/C#CC)c1ccco1

1: C1-C2-C3-O4 128°; C2-C3-O4-C5 162°; C3-O4-C5-C6 3°; C2-C3-C10-C11 80° | 0.00
2: C1-C2-C3-O4 -2°; C2-C3-O4-C5 167°; C3-O4-C5-C6 2°; C2-C3-C10-C11 72° | 0.26
3: C1-C2-C3-O4 -124°; C2-C3-O4-C5 164°; C3-O4-C5-C6 0°; C2-C3-C10-C11 -115° | 0.55
4: C1-C2-C3-O4 -130°; C2-C3-O4-C5 78°; C3-O4-C5-C6 -2°; C2-C3-C10-C11 -128° | 0.70
5: C1-C2-C3-O4 -122°; C2-C3-O4-C5 172°; C3-O4-C5-C6 174°; C2-C3-C10-C11 -128° | 1.00

CO[C@H]1[C@H](C(N)=O)NC[C@]2(B(O)O)CCS[C@H]12

1: C1-O2-C3-C4 129°; C3-C4-C5-N6 49°; C4-C5-N6-H23 174°; C9-C10-B11-O12 -30°; C10-B11-O12-H28 -178°; O2 on C3 equatorial; C5 on C4 equatorial; B11 on C10 equatorial; C14 on C10 axial; S16 on C17 equatorial; hydrogen bond N6-H···O2 2.05 Å | 0.00
2: C1-O2-C3-C4 132°; C3-C4-C5-N6 45°; C4-C5-N6-H23 2°; C9-C10-B11-O12 -108°; C10-B11-O12-H28 178°; O2 on C3 equatorial; C5 on C4 equatorial; B11 on C10 equatorial; C14 on C10 axial; S16 on C17 equatorial; hydrogen bond N6-H···O2 2.02 Å | 4.44
3: C1-O2-C3-C4 119°; C3-C4-C5-N6 -156°; C4-C5-N6-H23 178°; C9-C10-B11-O12 -112°; C10-B11-O12-H28 178° | 6.77
4: C1-O2-C3-C4 137°; C3-C4-C5-N6 60°; C4-C5-N6-H23 179°; C9-C10-B11-O12 126°; C10-B11-O12-H28 180°; hydrogen bond N6-H···O2 2.15 Å; hydrogen bond N8-H···O7 2.18 Å | 7.45
5: C1-O2-C3-C4 80°; C3-C4-C5-N6 -137°; C4-C5-N6-H23 24°; C9-C10-B11-O12 -13°; C10-B11-O12-H28 -178°; O2 on C3 axial; C5 on C4 axial; B11 on C10 axial; C14 on C10 equatorial; S16 on C17 axial | 9.70